Deprotonation enthalpies (calculated, isolated molecules, 298.15 K, machine-learned potential, ±0.5 kcal/mol)

Oc1ccc(F)cc1

ion formed: atom | deprotonation enthalpy (kcal/mol)
[O-]c1ccc(F)cc1: O | 346.8

Oc1ccc(O)cc1

[O-]c1ccc(O)cc1: O | 351.2

Sc1ccc(-c2ccccc2)cc1

[S-]c1ccc(-c2ccccc2)cc1: S | 335.9

Sc1ccc(Br)cc1

[S-]c1ccc(Br)cc1: S | 333.7

Sc1ccc(C2CC2)cc1

[S-]c1ccc(C2CC2)cc1: S | 340.3

Sc1ccc(Cc2ccccc2)cc1

[S-]c1ccc(Cc2ccccc2)cc1: S | 338.1